A relaxed molecule, calculated positions (Å). Atoms in the order of the SMILES, hydrogens last

{"atoms": ["N", "C", "N", "C", "O", "N", "C", "C", "Cl", "H", "H", "H", "H"],
 "positions": [[0.887, 1.15, -1.735], [0.351, 0.574, -0.646], [0.031, 1.342, 0.366], [-0.521, 0.809, 1.502], [-0.846, 1.447, 2.481], [-0.72, -0.586, 1.508], [-0.394, -1.392, 0.474], [0.15, -0.853, -0.637], [0.588, -1.827, -1.99], [1.162, 0.604, -2.529], [1.027, 2.143, -1.721], [-1.127, -0.96, 2.349], [-0.586, -2.45, 0.576]]}

Bonds of each atom but hydrogen, with their lengths:
N1: C2 1.344, H10 1.002, H11 1.003
C2: N1 1.344, N3 1.310, C8 1.441
N3: C2 1.310, C4 1.371
C4: N3 1.371, O5 1.213, N6 1.409
O5: C4 1.213
N6: C4 1.409, C7 1.351, H12 1.006
C7: N6 1.351, C8 1.349, H13 1.080
C8: C2 1.441, C7 1.349, Cl9 1.724
Cl9: C8 1.724

Double bond: C4=O5
Aromatic bonds: C2:N3, C2:C8, N3:C4, C4:N6, N6:C7, C7:C8

SMILES: Nc1nc(=O)[nH]cc1Cl